Tautomeric equilibria (calculated, gas phase, 298.15 K, ±1.7 kJ/mol)

tautomer A	tautomer B	ΔH (A to B) (kJ/mol)	ΔG (A to B) (kJ/mol)
CSC(C)c1cn[nH]n1	CSC(C)c1c[nH]nn1	15	15
CSC(C)c1cn[nH]n1	CSC(C)c1cnn[nH]1	13	14
NC(=O)c1cnc(Cl)o1	N=C(O)c1cnc(Cl)o1	49	52